Reaction thermochemistry (calculated, isolated molecules, 298.15 K, ±0.6 kcal/mol)

reaction: heat of reaction (kcal/mol), Gibbs energy of reaction (kcal/mol)
- C=CC1OCCCC1N + Cl (hydrogen chloride) → NC1CCCOC1CCCl: -16.1, -5.4
- C=CC1OCCCC1N + [H][H] (hydrogen) → CCC1OCCCC1N: -30.8, -22.2
- O=CC(F)C=CS + CN (methylamine) → CN=CC(F)C=CS + O (water): -6.0, -5.3
- O=CC(F)C=CS + OO (hydrogen peroxide) → O=C(O)C(F)C=CS + O (water): -85.8, -85.0
- Cc1cocc1O + O[N+](=O)[O-] (nitric acid) → Cc1c(O)coc1[N+](=O)[O-] + O (water): -26.7, -25.5
- Cc1cocc1O + ClCl (chlorine) → Cc1coc(Cl)c1O + Cl (hydrogen chloride): -27.8, -27.3
- O=C(O)CC1=CC1F + ClCl (chlorine) → O=C(O)CC1=CC1(F)Cl + Cl (hydrogen chloride): -29.8, -29.1
- O=C(O)CC1=CC1F + C (methane) → CC(=O)O (acetic acid) + CC1=CC1F: 0.0, -2.5